## Computed enthalpies of isomers (gas phase, 298.15 K)

### C5H4N8O3S (±0.012 eV)

| isomer | enthalpy above the lowest of these (eV) |
| --- | --- |
| O=C(Nc1nnsn1)N(/C=N\O)c1ncno1 | 0.000 |
| O=C(Nc1nnsn1)N(/C=N/O)c1ncno1 | 0.050 |

### C16H19NOSi (±0.04 eV)

| isomer | enthalpy above the lowest of these (eV) |
| --- | --- |
| C[Si](C)(C)c1ccccc1C(=O)Nc1ccccc1 | 0.000 |
| C[Si](C)(C)c1ccncc1CC(=O)c1ccccc1 | 0.677 |

### C7H8O2 (±0.018 eV)

| isomer | enthalpy above the lowest of these (eV) |
| --- | --- |
| c1cc2c(o1)OCCC2 | 0.000 |
| C=CCCC(=C=O)C=O | 0.545 |

### C14H21F3N4O2 (±0.014 eV)

| isomer | enthalpy above the lowest of these (eV) |
| --- | --- |
| CC(C)(C)N[C@@]1(O[C@H](OC(F)(F)F)c2ccncn2)CCCN1 | 0.000 |
| CC(C)(C)N[C@@]1(O[C@@H](OC(F)(F)F)c2ccncn2)CCCN1 | 0.102 |